**Conformers, calculated (isolated molecules, atoms numbered as in the SMILES, hydrogens last, from a machine-learned potential, ±0.1 kcal/mol)**

C=CC[C@@H](C#CC)CO

conformer: shape | ΔE (kcal/mol)
1: C1-C2-C3-C4 114°; C2-C3-C4-C5 171°; C3-C4-C8-O9 -64°; C4-C8-O9-H21 -57° | 0.00
2: C1-C2-C3-C4 -124°; C2-C3-C4-C5 -61°; C3-C4-C8-O9 176°; C4-C8-O9-H21 55° | 0.28
3: C1-C2-C3-C4 -120°; C2-C3-C4-C5 64°; C3-C4-C8-O9 179°; C4-C8-O9-H21 53° | 0.30
4: C1-C2-C3-C4 121°; C2-C3-C4-C5 174°; C3-C4-C8-O9 72°; C4-C8-O9-H21 -65° | 0.74
5: C1-C2-C3-C4 -118°; C2-C3-C4-C5 -61°; C3-C4-C8-O9 61°; C4-C8-O9-H21 -175° | 0.96

CC(C)c1cccc(S(=O)(=O)NCCO)c1

1: C1-C2-C4-C5 -117°; C7-C8-S9-O10 28°; C8-S9-N12-C13 -64°; S9-N12-C13-C14 -173°; N12-C13-C14-O15 -61° | 0.00
2: C1-C2-C4-C5 120°; C7-C8-S9-O10 -18°; C8-S9-N12-C13 -63°; S9-N12-C13-C14 -175°; N12-C13-C14-O15 -61° | 0.12
3: C1-C2-C4-C5 -61°; C7-C8-S9-O10 -151°; C8-S9-N12-C13 -63°; S9-N12-C13-C14 -175°; N12-C13-C14-O15 -61° | 0.20
4: C1-C2-C4-C5 63°; C7-C8-S9-O10 29°; C8-S9-N12-C13 -64°; S9-N12-C13-C14 -174°; N12-C13-C14-O15 -61° | 0.22
5: C1-C2-C4-C5 113°; C7-C8-S9-O10 12°; C8-S9-N12-C13 62°; S9-N12-C13-C14 -94°; N12-C13-C14-O15 -55° | 0.31

CO[C@@H]1CC[C@@H](Cc2ccccc2)C1

1: C1-O2-C3-C4 -174°; C5-C6-C7-C8 180°; C6-C7-C8-C9 -101° | 0.00
2: C1-O2-C3-C4 -73°; C5-C6-C7-C8 -64°; C6-C7-C8-C9 100° | 0.06
3: C1-O2-C3-C4 -77°; C5-C6-C7-C8 -64°; C6-C7-C8-C9 100° | 0.08
4: C1-O2-C3-C4 -70°; C5-C6-C7-C8 -64°; C6-C7-C8-C9 -80° | 0.16
5: C1-O2-C3-C4 -80°; C5-C6-C7-C8 -180°; C6-C7-C8-C9 -104° | 0.29

COCC(=N)CN

1: C1-O2-C3-C4 -179°; O2-C3-C4-N5 0°; C3-C4-C6-N7 180°; C4-C6-N7-H16 -57°; hydrogen bond N5-H···O2 2.16 Å | 0.00
2: C1-O2-C3-C4 82°; O2-C3-C4-N5 11°; C3-C4-C6-N7 -174°; C4-C6-N7-H16 -52°; hydrogen bond N5-H···O2 2.26 Å | 0.43
3: C1-O2-C3-C4 179°; O2-C3-C4-N5 141°; C3-C4-C6-N7 -171°; C4-C6-N7-H16 -159°; hydrogen bond N5-H···N7 2.22 Å | 0.74
4: C1-O2-C3-C4 69°; O2-C3-C4-N5 -128°; C3-C4-C6-N7 -173°; C4-C6-N7-H16 84°; hydrogen bond N5-H···N7 2.22 Å | 0.98

FC(F)(F)c1ncnc(/C=C\[C@@]23CCC[C@H]2CCN3)n1

1: F1-C2-C5-N6 -128°; N8-C9-C10-C11 -166°; C10-C11-C12-C13 68°; hydrogen bond N19-H···N20 2.28 Å | 0.00
2: F1-C2-C5-N6 179°; N8-C9-C10-C11 16°; C10-C11-C12-C13 68°; hydrogen bond N19-H···N8 2.28 Å | 0.33
3: F1-C2-C5-N6 117°; N8-C9-C10-C11 14°; C10-C11-C12-C13 69°; hydrogen bond N19-H···N8 2.27 Å | 0.38
4: F1-C2-C5-N6 80°; N8-C9-C10-C11 20°; C10-C11-C12-C13 66°; hydrogen bond N19-H···N8 2.28 Å | 0.42

N[C@@H]1[C@@H](SC(=O)O)[C@@H]1C(F)(F)F

1: H13-N1-C2-C3 -85°; C2-C3-S4-C5 -66°; C3-S4-C5-O6 1°; S4-C5-O7-H17 180°; C3-C8-C9-F10 -136° | 0.00
2: H13-N1-C2-C3 -92°; C2-C3-S4-C5 142°; C3-S4-C5-O6 0°; S4-C5-O7-H17 -180°; C3-C8-C9-F10 -133° | 1.38
3: H13-N1-C2-C3 36°; C2-C3-S4-C5 149°; C3-S4-C5-O6 2°; S4-C5-O7-H17 -179°; C3-C8-C9-F10 -143° | 1.51
4: H13-N1-C2-C3 -84°; C2-C3-S4-C5 143°; C3-S4-C5-O6 1°; S4-C5-O7-H17 -180°; C3-C8-C9-F10 92° | 1.95
5: H13-N1-C2-C3 -92°; C2-C3-S4-C5 145°; C3-S4-C5-O6 -179°; S4-C5-O7-H17 -180°; C3-C8-C9-F10 108° | 2.61